Computed conformers (isolated molecules, atoms numbered as in the SMILES, hydrogens last, ±0.4 kJ/mol)

CCOC(=O)[C@@H](O)c1ccccc1

conformer: shape | ΔE (kJ/mol)
1: C1-C2-O3-C4 -82°; C2-O3-C4-O5 -6°; O3-C4-C6-O7 167°; C4-C6-O7-H20 9°; C4-C6-C8-C9 85°; hydrogen bond O7-H···O5 2.04 Å | 0.0
2: C1-C2-O3-C4 -178°; C2-O3-C4-O5 -3°; O3-C4-C6-O7 170°; C4-C6-O7-H20 7°; C4-C6-C8-C9 -95°; hydrogen bond O7-H···O5 2.03 Å | 0.3
3: C1-C2-O3-C4 83°; C2-O3-C4-O5 -2°; O3-C4-C6-O7 169°; C4-C6-O7-H20 7°; C4-C6-C8-C9 -91°; hydrogen bond O7-H···O5 2.03 Å | 1.3

NN[C@@]1(C(=O)O[C@@]2([N+](=O)[O-])CCNc3cnccc32)CCNC1

1: H24-N1-N2-C3 -95°; N1-N2-C3-C4 56°; N2-C3-C4-O5 -156°; C3-C4-O6-C7 174°; C4-O6-C7-N8 -59° | 0.0
2: H24-N1-N2-C3 -81°; N1-N2-C3-C4 -56°; N2-C3-C4-O5 -5°; C3-C4-O6-C7 174°; C4-O6-C7-N8 -58°; hydrogen bond N1-H···O5 2.26 Å | 3.1
3: H24-N1-N2-C3 -84°; N1-N2-C3-C4 -51°; N2-C3-C4-O5 142°; C3-C4-O6-C7 179°; C4-O6-C7-N8 -58°; hydrogen bond N1-H···O10 2.26 Å | 5.7
4: H24-N1-N2-C3 96°; N1-N2-C3-C4 -165°; N2-C3-C4-O5 13°; C3-C4-O6-C7 178°; C4-O6-C7-N8 -59° | 9.7
5: H24-N1-N2-C3 97°; N1-N2-C3-C4 167°; N2-C3-C4-O5 -25°; C3-C4-O6-C7 174°; C4-O6-C7-N8 -58° | 10.4

NN[C@@]1(C(=O)O[C@]2([N+](=O)[O-])CCNc3cnccc32)CCNC1

1: H24-N1-N2-C3 153°; N1-N2-C3-C4 62°; N2-C3-C4-O5 14°; C3-C4-O6-C7 -175°; C4-O6-C7-N8 58° | 0.0
2: H24-N1-N2-C3 -95°; N1-N2-C3-C4 53°; N2-C3-C4-O5 -159°; C3-C4-O6-C7 180°; C4-O6-C7-N8 176° | 12.2
3: H24-N1-N2-C3 -91°; N1-N2-C3-C4 -59°; N2-C3-C4-O5 99°; C3-C4-O6-C7 178°; C4-O6-C7-N8 58° | 14.0
4: H24-N1-N2-C3 -19°; N1-N2-C3-C4 174°; N2-C3-C4-O5 133°; C3-C4-O6-C7 -177°; C4-O6-C7-N8 59° | 19.4
5: H24-N1-N2-C3 84°; N1-N2-C3-C4 171°; N2-C3-C4-O5 134°; C3-C4-O6-C7 -176°; C4-O6-C7-N8 59° | 25.3

Cc1ccc(NC(=O)N2C[C@@H]3CCCC[C@H]3C2)nc1

1: C4-C5-N6-C7 5°; C5-N6-C7-O8 1°; N6-C7-N9-C10 3°; C10 on C11 equatorial; C17 on C16 equatorial | 0.0
2: C4-C5-N6-C7 2°; C5-N6-C7-O8 -136°; N6-C7-N9-C10 176°; C10 on C11 equatorial; C17 on C16 equatorial | 17.2
3: C4-C5-N6-C7 3°; C5-N6-C7-O8 -136°; N6-C7-N9-C10 29°; C10 on C11 equatorial; C17 on C16 equatorial | 17.3
4: C4-C5-N6-C7 7°; C5-N6-C7-O8 127°; N6-C7-N9-C10 -29°; C10 on C11 equatorial; C17 on C16 equatorial | 21.6